# Electron affinities of radicals, computed (isolated molecules, 298.15 K, ±2 kJ/mol)

radical,anion,electron affinity (kJ/mol)
COC1CCCCC1[N]C(C)=O,COC1CCCCC1[N-]C(C)=O,269
[CH2]C(=O)NC1CCCCC1OC,[CH2-]C(=O)NC1CCCCC1OC,155